Bonds broken and formed, calculated (isolated molecules, 298.15 K, bond dissociation enthalpies in kJ/mol, from a machine-learned potential, ±3 kJ/mol)

Cc1ccc(C2=CC(=O)OC2=O)cc1 + hydrogen chloride (Cl) → O=C1C=C(c2ccc(CCl)cc2)C(=O)O1 + hydrogen ([H][H]): ΔH 75.2 kJ/mol
  broken: C-H in Cc1ccc(C2=CC(=O)OC2=O)cc1 368.2, Cl-H in hydrogen chloride (Cl) 431.1
  formed: C-Cl in O=C1C=C(c2ccc(CCl)cc2)C(=O)O1 288.7, H-H in hydrogen ([H][H]) 435.4

COc1cscc1Cc1ccccc1 + ammonia (N) → aminomethylbenzene (NCc1ccccc1) + COc1ccsc1: ΔH 55.8 kJ/mol
  broken: C-C in COc1cscc1Cc1ccccc1 401.1, N-H in ammonia (N) 448.6
  formed: C-N in aminomethylbenzene (NCc1ccccc1) 305.6, C-H in COc1ccsc1 488.3